Conformers, calculated (gas phase, atoms numbered as in the SMILES, hydrogens last, ±0.4 kJ/mol):

CN(C)[C@@H]1CCC[C@H](O)O1:

conformer  shape                                                                            ΔE (kJ/mol)
1          C1-N2-C4-C5 64°; C7-C8-O9-H25 -173°; N2 on C4 equatorial; O9 on C8 equatorial    0.00
2          C1-N2-C4-C5 -179°; C7-C8-O9-H25 -174°; N2 on C4 equatorial; O9 on C8 equatorial  10.71
3          C1-N2-C4-C5 61°; C7-C8-O9-H25 -176°                                              14.11
4          C1-N2-C4-C5 -71°; C7-C8-O9-H25 -63°; N2 on C4 equatorial; O9 on C8 equatorial    16.13
5          C1-N2-C4-C5 70°; C7-C8-O9-H25 -165°                                              21.36

CN(C)[C@@H]1CCC[C@@H](S(C)(=O)=O)O1:

conformer  shape                                                                     ΔE (kJ/mol)
1          C1-N2-C4-C5 61°; C7-C8-S9-C10 -178°; N2 on C4 equatorial; S9 on C8 axial  0.00
2          C1-N2-C4-C5 -178°; C7-C8-S9-C10 71°; N2 on C4 axial; S9 on C8 equatorial  7.89
3          C1-N2-C4-C5 -165°; C7-C8-S9-C10 -179°                                     10.17
4          C1-N2-C4-C5 -77°; C7-C8-S9-C10 179°; N2 on C4 equatorial; S9 on C8 axial  12.09

CN(C)[C@@H]1CCC[C@H](S(C)(=O)=O)O1:

conformer  shape                                                                          ΔE (kJ/mol)
1          C1-N2-C4-C5 60°; C7-C8-S9-C10 -173°; N2 on C4 equatorial; S9 on C8 equatorial  0.00
2          C1-N2-C4-C5 53°; C7-C8-S9-C10 -174°; N2 on C4 equatorial; S9 on C8 equatorial  12.42
3          C1-N2-C4-C5 58°; C7-C8-S9-C10 179°                                             16.07
4          C1-N2-C4-C5 61°; C7-C8-S9-C10 66°; N2 on C4 equatorial; S9 on C8 equatorial    16.54
5          C1-N2-C4-C5 -174°; C7-C8-S9-C10 -177°                                          20.42

CN(C)[C@@H]1CCC[C@@H](S)O1:

conformer  shape                                                                       ΔE (kJ/mol)
1          C1-N2-C4-C5 -169°; C7-C8-S9-H25 -173°; N2 on C4 equatorial; S9 on C8 axial  0.00
2          C1-N2-C4-C5 -169°; C7-C8-S9-H25 39°; N2 on C4 equatorial; S9 on C8 axial    3.98
3          C1-N2-C4-C5 -54°; C7-C8-S9-H25 56°; N2 on C4 axial; S9 on C8 equatorial     7.72
4          C1-N2-C4-C5 -177°; C7-C8-S9-H25 -171°; N2 on C4 axial; S9 on C8 equatorial  9.79
5          C1-N2-C4-C5 -178°; C7-C8-S9-H25 -172°; N2 on C4 equatorial; S9 on C8 axial  12.03